Enthalpies of isomers (computed, gas phase, 298.15 K, ±0.2 kcal/mol):

C5H9NOS2:

isomer: relative enthalpy (kcal/mol)
O/N=C/[C@H]1CCSCS1: 0.0
O/N=C\[C@H]1CCSCS1: 0.7

C8H14N2O:

C1CC[C@H]2[C@@H]3OCN[C@]23NC1: 0.0
C1CC[C@H]2[C@H]3OCN[C@@]23NC1: 11.1